Electron affinities of radicals (computed, gas phase, 298.15 K, machine-learned potential, ±2 kJ/mol):

radical: anion | electron affinity (kJ/mol)
- [NH]C1CN(C2CC2)CCO1: [NH-]C1CN(C2CC2)CCO1 | 129
- CS[C]1CC(F)CCC1=O: CS[C-]1CC(F)CCC1=O | 189
- CSC1CC(F)C[CH]C1=O: CSC1CC(F)C[CH-]C1=O | 190
- [O]C(=O)c1cccc(S(=O)(=O)NCC2CC2)c1: O=C([O-])c1cccc(S(=O)(=O)NCC2CC2)c1 | 398
- O=C(O)c1cccc(S(=O)(=O)[N]CC2CC2)c1: O=C(O)c1cccc(S(=O)(=O)[N-]CC2CC2)c1 | 324
- C=C([O])CC#N: C=C([O-])CC#N | 235
- C=C(O)[CH]C#N: C=C(O)[CH-]C#N | 180
- [CH2]C(=O)C1NC1Oc1ccccc1: [CH2-]C(=O)C1NC1Oc1ccccc1 | 239
- CC(=O)[C]1NC1Oc1ccccc1: CC(=O)[C-]1NC1Oc1ccccc1 | 193
- CC(=O)C1[N]C1Oc1ccccc1: CC(=O)C1[N-]C1Oc1ccccc1 | 230
- CP(C)[C]1C(=O)NC1S: CP(C)[C-]1C(=O)NC1S | 220
- CP(C)C1C(=O)[N]C1S: CP(C)C1C(=O)[N-]C1S | 314
- CP(C)C1C(=O)NC1[S]: CP(C)C1C(=O)NC1[S-] | 254